Calculated reaction enthalpies from bond strengths (isolated molecules, 298.15 K, bond dissociation enthalpies in kJ/mol, ±2 kJ/mol)

N#CC(C[SiH3])C(N)=O + [H][H] → N#CCC(N)=O + C[SiH3]; broken C-C in N#CC(C[SiH3])C(N)=O 325, H-H in [H][H] 435; formed C-H in N#CCC(N)=O 384, C-H in C[SiH3] 425; ΔH 760 - 809 = -49 kJ/mol

CN(C)C1CCN(Br)C(=O)C1 + O → O=C1CC(O)CCN1Br + CNC; broken C-N in CN(C)C1CCN(Br)C(=O)C1 326, O-H in O 496; formed C-O in O=C1CC(O)CCN1Br 401, N-H in CNC 393; ΔH 822 - 794 = 28 kJ/mol